Vibrations (calculated, isolated molecules, harmonic):

C[C@@H](NO)[C@]1(F)CN(C)C[C@H]1S(N)(=O)=O, C7H16FN3O3S:

Vibrational wavenumbers, cm⁻¹: 72, 88, 102, 122, 158, 175, 196, 206, 230, 238, 252, 265, 282, 309, 317, 338, 364, 384, 403, 416, 465, 501, 515, 544, 563, 573, 612, 631, 658, 740, 839, 850, 896, 916, 968, 992, 994, 1011, 1044, 1051, 1085, 1091, 1108, 1123, 1153, 1160, 1175, 1181, 1192, 1218, 1247, 1266, 1279, 1311, 1325, 1332, 1368, 1372, 1391, 1400, 1425, 1437, 1458, 1492, 1499, 1501, 1508, 1514, 1525, 1540, 1579, 2952, 2953, 2967, 3012, 3051, 3081, 3091, 3092, 3118, 3122, 3127, 3155, 3512, 3532, 3650, 3731
Zero-point energy: 674.0 kJ/mol
Entropy at 298.15 K (vibrations below 60 cm^-1 counted as 60): 508.4 J/(mol K)
Rotational constants (GHz): 0.652, 0.580, 0.383

CC(=O)/C=C/[C@@H](O)CN, C6H11NO2:

Vibrational wavenumbers, cm⁻¹: 42, 85, 104, 123, 147, 179, 248, 262, 290, 340, 448, 515, 560, 581, 590, 675, 830, 839, 907, 924, 967, 990, 1009, 1018, 1046, 1087, 1178, 1180, 1203, 1277, 1300, 1326, 1336, 1370, 1397, 1407, 1452, 1473, 1483, 1504, 1660, 1694, 1757, 2945, 3019, 3042, 3097, 3110, 3161, 3166, 3198, 3517, 3608, 3733
Zero-point energy: 445.0 kJ/mol
Entropy at 298.15 K (vibrations below 60 cm^-1 counted as 60): 421.2 J/(mol K)
Rotational constants (GHz): 4.356, 0.656, 0.598

CC(=O)/C=C\[C@@H](O)CN, C6H11NO2:

Vibrational wavenumbers, cm⁻¹: 44, 79, 116, 134, 173, 196, 261, 295, 322, 364, 441, 491, 540, 572, 615, 710, 752, 832, 856, 942, 982, 990, 1016, 1044, 1062, 1087, 1130, 1178, 1215, 1237, 1300, 1327, 1352, 1388, 1396, 1421, 1465, 1477, 1484, 1500, 1657, 1670, 1744, 3030, 3043, 3047, 3100, 3112, 3159, 3167, 3179, 3513, 3603, 3734
Zero-point energy: 445.9 kJ/mol
Entropy at 298.15 K (vibrations below 60 cm^-1 counted as 60): 415.5 J/(mol K)
Rotational constants (GHz): 3.122, 0.894, 0.760

CN(C)[C@@H]1C[C@@H](N)CCC1=O, C8H16N2O:

Vibrational wavenumbers, cm⁻¹: 71, 89, 103, 158, 210, 242, 249, 251, 321, 344, 353, 360, 414, 444, 473, 491, 530, 625, 747, 768, 807, 844, 875, 924, 961, 981, 1017, 1046, 1062, 1071, 1111, 1125, 1137, 1143, 1168, 1198, 1202, 1247, 1272, 1284, 1300, 1323, 1350, 1356, 1363, 1369, 1394, 1428, 1446, 1470, 1478, 1489, 1496, 1500, 1505, 1517, 1524, 1659, 1777, 2948, 2956, 2958, 3014, 3021, 3051, 3054, 3078, 3080, 3089, 3109, 3125, 3126, 3135, 3484, 3572
Zero-point energy: 635.6 kJ/mol
Entropy at 298.15 K (vibrations below 60 cm^-1 counted as 60): 433.5 J/(mol K)
Rotational constants (GHz): 1.411, 0.993, 0.708

CN(C)[C@@H]1C[C@H](N)CCC1=O, C8H16N2O:

Vibrational wavenumbers, cm⁻¹: 63, 96, 126, 180, 206, 214, 237, 248, 260, 306, 336, 360, 394, 434, 452, 507, 522, 612, 715, 749, 841, 844, 873, 913, 950, 993, 1048, 1067, 1074, 1085, 1101, 1115, 1125, 1142, 1158, 1192, 1216, 1244, 1270, 1283, 1314, 1325, 1338, 1340, 1356, 1403, 1413, 1426, 1442, 1471, 1477, 1489, 1495, 1502, 1511, 1521, 1534, 1658, 1773, 2940, 2989, 3000, 3013, 3028, 3036, 3042, 3074, 3084, 3088, 3094, 3108, 3120, 3128, 3498, 3585
Zero-point energy: 635.0 kJ/mol
Entropy at 298.15 K (vibrations below 60 cm^-1 counted as 60): 436.4 J/(mol K)
Rotational constants (GHz): 1.794, 0.792, 0.637

COC(=O)[C@@H]1CCNCCc2nc[nH]c21, C10H15N3O2:

Vibrational wavenumbers, cm⁻¹: 33, 49, 110, 129, 146, 158, 180, 201, 241, 268, 300, 314, 350, 379, 417, 462, 505, 568, 590, 624, 674, 690, 712, 718, 741, 807, 830, 834, 859, 890, 927, 957, 963, 1017, 1025, 1053, 1092, 1116, 1130, 1157, 1174, 1185, 1219, 1222, 1236, 1245, 1255, 1294, 1300, 1319, 1335, 1346, 1376, 1379, 1390, 1399, 1409, 1477, 1479, 1481, 1487, 1493, 1497, 1507, 1515, 1524, 1526, 1622, 1766, 3004, 3024, 3038, 3060, 3065, 3069, 3070, 3087, 3110, 3131, 3154, 3186, 3261, 3536, 3630
Zero-point energy: 670.5 kJ/mol
Entropy at 298.15 K (vibrations below 60 cm^-1 counted as 60): 479.7 J/(mol K)
Rotational constants (GHz): 0.869, 0.507, 0.376